Effects of one substituent, computed (isolated molecules, 298.15 K, ±0.03 eV):

**Bond dissociation enthalpy**

substituent: molecule, product, bond dissociation enthalpy (eV)
phenyl: C=CC(O)Cc1ccccc1, C=CC([O])Cc1ccccc1 + [H], 4.642
methoxy: C=CC(O)COC, C=CC([O])COC + [H], 4.641
fluoromethyl: C=CC(O)CCF, C=CC([O])CCF + [H], 4.632
methylsulfonyl: C=CC(O)CS(C)(=O)=O, C=CC([O])CS(C)(=O)=O + [H], 4.735
ethynyl: C#CCC(O)C=C, C#CCC([O])C=C + [H], 4.676

substituent: molecule, product, bond dissociation enthalpy (eV)
aminomethyl: NCCOC(=O)C(O)c1ccccc1, NCCOC(=O)[CH]c1ccccc1 + [OH], 3.522
bromo: O=C(OCBr)C(O)c1ccccc1, O=C([CH]c1ccccc1)OCBr + [OH], 3.499
ethyl: CCCOC(=O)C(O)c1ccccc1, CCCOC(=O)[CH]c1ccccc1 + [OH], 3.493
carbamoyl: NC(=O)COC(=O)C(O)c1ccccc1, NC(=O)COC(=O)[CH]c1ccccc1 + [OH], 3.536
cyclopropyl: O=C(OCC1CC1)C(O)c1ccccc1, O=C([CH]c1ccccc1)OCC1CC1 + [OH], 3.494

**Hydrogenation of the C=O bond with [H][H]**

substituent: molecule, product, reaction enthalpy (eV)
4-methylphenyl: COC(CC=O)Cc1ccc(C)cc1, COC(CCO)Cc1ccc(C)cc1, -0.733
acetoxy: COC(CC=O)COC(C)=O, COC(CCO)COC(C)=O, -0.757
methoxycarbonyl: COC(=O)CC(CC=O)OC, COC(=O)CC(CCO)OC, -0.775
H: COC(C)CC=O, COC(C)CCO, -0.814
methoxy: COCC(CC=O)OC, COCC(CCO)OC, -0.832